# Vibrations, calculated (gas phase, harmonic)

## CC(=O)O[C@H](F)CC1CCC1, C8H13FO2

Frequencies (harmonic, cm-1): 36, 45, 64, 86, 110, 135, 172, 207, 300, 328, 397, 444, 500, 544, 613, 644, 667, 778, 795, 842, 912, 938, 942, 958, 981, 995, 1027, 1050, 1073, 1107, 1136, 1155, 1178, 1206, 1234, 1258, 1260, 1267, 1276, 1281, 1301, 1326, 1390, 1403, 1422, 1432, 1480, 1483, 1487, 1487, 1492, 1519, 1826, 3046, 3048, 3053, 3064, 3067, 3070, 3097, 3113, 3117, 3122, 3134, 3142, 3184
Zero-point energy: 533.8 kJ/mol
Entropy at 298.15 K (vibrations below 60 cm^-1 counted as 60): 454.1 J/(mol K)
Rotational constants (GHz): 1.836, 0.579, 0.517

## CC(=O)O[C@H](F)C[SiH3], C4H9FO2Si

Frequencies (harmonic, cm-1): 49, 56, 86, 106, 134, 163, 206, 329, 414, 433, 526, 556, 608, 622, 677, 777, 816, 942, 946, 964, 972, 981, 1044, 1051, 1074, 1147, 1221, 1237, 1257, 1400, 1402, 1421, 1461, 1480, 1487, 1830, 2251, 2262, 2272, 3057, 3067, 3107, 3124, 3142, 3185
Zero-point energy: 331.0 kJ/mol
Entropy at 298.15 K (vibrations below 60 cm^-1 counted as 60): 420.0 J/(mol K)
Rotational constants (GHz): 2.368, 1.060, 0.836

## CC(=O)O[C@H](N)CBr, C4H8BrNO2

Frequencies (harmonic, cm-1): 45, 56, 90, 146, 179, 207, 328, 361, 412, 458, 545, 611, 633, 698, 822, 860, 920, 960, 990, 1038, 1074, 1150, 1168, 1265, 1291, 1313, 1374, 1414, 1434, 1476, 1480, 1487, 1669, 1788, 3067, 3090, 3125, 3143, 3182, 3200, 3522, 3616
Zero-point energy: 333.1 kJ/mol
Entropy at 298.15 K (vibrations below 60 cm^-1 counted as 60): 410.4 J/(mol K)
Rotational constants (GHz): 2.199, 0.782, 0.692

## CC(=O)O[C@H](N)CC(F)(F)F, C5H8F3NO2

Frequencies (harmonic, cm-1): 24, 56, 68, 86, 130, 170, 198, 274, 318, 366, 390, 412, 479, 517, 544, 567, 616, 661, 687, 834, 838, 864, 951, 982, 1032, 1038, 1074, 1127, 1158, 1206, 1260, 1281, 1298, 1328, 1388, 1408, 1421, 1464, 1476, 1480, 1487, 1668, 1792, 3066, 3084, 3125, 3142, 3150, 3182, 3524, 3617
Zero-point energy: 372.7 kJ/mol
Entropy at 298.15 K (vibrations below 60 cm^-1 counted as 60): 447.7 J/(mol K)
Rotational constants (GHz): 1.825, 0.672, 0.575

## CC(=O)O[C@H](N)CN, C4H10N2O2

Frequencies (harmonic, cm-1): 42, 72, 92, 146, 210, 238, 291, 330, 393, 432, 464, 607, 628, 677, 821, 837, 873, 924, 955, 1001, 1034, 1072, 1075, 1156, 1206, 1258, 1292, 1356, 1379, 1413, 1421, 1457, 1480, 1488, 1510, 1652, 1655, 1785, 3040, 3065, 3110, 3124, 3140, 3180, 3517, 3526, 3605, 3626
Zero-point energy: 404.7 kJ/mol
Entropy at 298.15 K (vibrations below 60 cm^-1 counted as 60): 399.1 J/(mol K)
Rotational constants (GHz): 3.323, 1.283, 1.218

## CC(=O)O[C@H](N)CO, C4H9NO3

Frequencies (harmonic, cm-1): 46, 90, 100, 154, 191, 234, 341, 384, 400, 450, 490, 540, 611, 653, 816, 820, 945, 1002, 1019, 1035, 1072, 1111, 1175, 1220, 1266, 1285, 1373, 1394, 1409, 1416, 1467, 1480, 1489, 1507, 1666, 1791, 3006, 3065, 3124, 3138, 3141, 3181, 3532, 3627, 3833
Zero-point energy: 371.4 kJ/mol
Entropy at 298.15 K (vibrations below 60 cm^-1 counted as 60): 394.7 J/(mol K)
Rotational constants (GHz): 3.186, 1.393, 1.088